Geometry and vibrations of C=CC[C@H](O)/C=C/c1ccc(F)cc1, C12H13FO, computed (gas phase, Å, at the energy minimum)

Vibrational wavenumbers, cm⁻¹: 20, 41, 70, 74, 94, 144, 196, 210, 252, 284, 378, 381, 398, 421, 431, 450, 475, 504, 531, 627, 646, 686, 722, 805, 822, 826, 864, 879, 888, 949, 952, 956, 963, 975, 999, 1024, 1033, 1040, 1111, 1125, 1162, 1178, 1223, 1245, 1263, 1268, 1284, 1307, 1323, 1326, 1332, 1350, 1376, 1433, 1449, 1455, 1483, 1552, 1637, 1656, 1689, 1714, 2963, 3039, 3095, 3140, 3148, 3153, 3180, 3185, 3192, 3215, 3216, 3238, 3797
Zero-point energy: 138.0 kcal/mol
Entropy at 298.15 K (vibrations below 60 cm^-1 counted as 60): 486.7 J/(mol K)
Rotational constants (GHz): 2.665, 0.216, 0.206

27
C12H13FO
H 1.3440 2.2070 0.8578
H -3.3231 -4.0526 1.0508
C 0.3404 0.1791 -0.6620
C 1.5806 2.2933 -0.2038
H 2.5058 1.7448 -0.3933
F -1.4055 -5.7750 1.2186
H 1.2281 -0.4052 -0.8790
C 0.2119 -2.6827 0.3059
C -0.8796 -1.8103 0.2246
C -0.7448 -0.3930 -0.1342
H 1.4599 5.7768 -0.1625
H -0.6329 3.2147 -0.7680
H -3.0048 -1.6571 0.4548
H 2.1536 3.9271 -1.5738
C -1.2377 -4.4817 0.8942
H 0.8796 -4.6962 0.7066
C -2.1506 -2.3190 0.5040
H -1.6154 0.2288 0.0328
C 1.7392 3.7294 -0.5904
O -0.7874 2.2659 -0.7377
C 1.3537 4.7546 0.1707
H 0.9385 4.5905 1.1566
C 0.4476 1.6311 -1.0006
H 1.2117 -2.3148 0.1236
H 0.6876 1.7184 -2.0696
C -2.3422 -3.6552 0.8371
C 0.0417 -4.0187 0.6367